## Reaction enthalpies from bond strengths, computed (gas phase, 298.15 K, bond dissociation enthalpies in kcal/mol, from a machine-learned potential, ±0.5 kcal/mol)

O=Cc1cc(Cl)n[nH]1 + C → CC(=O)c1cc(Cl)n[nH]1 + [H][H]: ΔH 4.4 kcal/mol
  broken: C-H in O=Cc1cc(Cl)n[nH]1 92.5, C-H in C 104.7
  formed: C-C in CC(=O)c1cc(Cl)n[nH]1 88.7, H-H in [H][H] 104.1

O=Cc1ccn[nH]1 + O → O=Cc1cc(O)n[nH]1 + [H][H]: ΔH 14.8 kcal/mol
  broken: C-H in O=Cc1ccn[nH]1 118.2, O-H in O 118.6
  formed: C-O in O=Cc1cc(O)n[nH]1 117.9, H-H in [H][H] 104.1

O=[N+]([O-])c1ccn[nH]1 + S → O=[N+]([O-])c1cc(S)n[nH]1 + [H][H]: ΔH 12.7 kcal/mol
  broken: C-H in O=[N+]([O-])c1ccn[nH]1 118.4, S-H in S 90.9
  formed: C-S in O=[N+]([O-])c1cc(S)n[nH]1 92.5, H-H in [H][H] 104.1